Calculated conformers of O/N=C/c1cnccc1OC(F)(F)F (isolated molecules, atoms numbered as in the SMILES, hydrogens last, machine-learned potential, ±0.004 eV)

conformer,shape,relative energy (eV)
1,H15-O1-N2-C3 -180°; N2-C3-C4-C5 0°; C8-C9-O10-C11 -1°; C9-O10-C11-F12 180°,0.000
2,H15-O1-N2-C3 180°; N2-C3-C4-C5 -4°; C8-C9-O10-C11 81°; C9-O10-C11-F12 -63°,0.019
3,H15-O1-N2-C3 -180°; N2-C3-C4-C5 -178°; C8-C9-O10-C11 0°; C9-O10-C11-F12 -61°,0.083

19
O/N=C/c1cnccc1OC(F)(F)F conformer 1, 0.000 eV
O -3.0449 -2.2818 1.4662
N -2.4355 -1.0300 1.4445
C -1.4104 -1.0484 0.6815
C -0.6128 0.1666 0.5130
C -0.9292 1.3623 1.1653
N -0.2361 2.4908 1.0486
C 0.8327 2.4613 0.2487
C 1.2536 1.3418 -0.4558
C 0.5101 0.1806 -0.3126
O 0.7910 -1.0195 -0.9384
C 1.8483 -1.1293 -1.7735
F 1.8661 -2.3698 -2.2140
F 3.0045 -0.8786 -1.1648
F 1.7562 -0.3088 -2.8168
H -3.7891 -2.1450 2.0568
H -1.1268 -1.9561 0.1606
H -1.7951 1.3840 1.8121
H 1.3902 3.3842 0.1618
H 2.1271 1.3957 -1.0832

19
O/N=C/c1cnccc1OC(F)(F)F conformer 2, 0.019 eV
O -3.2959 1.9744 0.6188
N -2.6849 0.7384 0.4327
C -1.4133 0.8608 0.4619
C -0.5731 -0.3235 0.2912
C -1.1105 -1.6146 0.1846
N -0.3875 -2.7179 0.0312
C 0.9428 -2.5812 -0.0162
C 1.5936 -1.3612 0.0853
C 0.8116 -0.2286 0.2327
O 1.4143 1.0181 0.3999
C 1.8557 1.6249 -0.7253
F 2.8159 0.9320 -1.3344
F 2.3387 2.8003 -0.3801
F 0.8779 1.8041 -1.6111
H -4.2301 1.7588 0.5698
H -0.9537 1.8319 0.6103
H -2.1838 -1.7352 0.2299
H 1.5130 -3.4922 -0.1349
H 2.6694 -1.2891 0.0538

19
O/N=C/c1cnccc1OC(F)(F)F conformer 3, 0.083 eV
O -1.5975 -2.3694 -2.6245
N -0.8676 -1.4369 -1.8841
C -1.2661 -1.4528 -0.6692
C -0.7143 -0.6024 0.3811
C -1.2388 -0.7662 1.6661
N -0.8627 -0.0879 2.7466
C 0.0950 0.8204 2.5670
C 0.7010 1.0871 1.3445
C 0.2882 0.3640 0.2368
O 0.7947 0.5219 -1.0288
C 1.7703 1.4252 -1.2724
F 1.3929 2.6713 -0.9905
F 2.0536 1.3542 -2.5554
F 2.8798 1.1752 -0.5790
H -1.2227 -2.2765 -3.5034
H -2.0610 -2.1353 -0.3757
H -2.0179 -1.5049 1.8138
H 0.4042 1.3732 3.4438
H 1.4688 1.8397 1.2832